Calculated isomers (gas phase, 298.15 K, ±0.3 kcal/mol)

**C15H22F2N3O3P**

isomer	ΔH relative to the lowest isomer listed (kcal/mol)
CP(C)c1nc(C(=O)N[C@@H]2CC[C@@H](C(F)F)[C@@H]3CCO[C@@H]3N2)co1	0.0
CP(C)c1nc(C(=O)N[C@@H]2CC[C@@H](C(F)F)[C@H]3CCO[C@H]3N2)co1	1.0
CP(C)c1nc(C(=O)N[C@@H]2CC[C@@H](C(F)F)[C@@H]3CCO[C@H]3N2)co1	1.9
CP(C)c1nc(C(=O)N[C@@H]2CC[C@@H](C(F)F)[C@H]3CCO[C@@H]3N2)co1	4.0

**C16H19N5OS2**

isomer	ΔH relative to the lowest isomer listed (kcal/mol)
C#C[C@@H](SC)[C@@](C)(CC(N)=O)Cc1cnc(N)c2c(S)ncnc12	0.0
C#C[C@@H](SC)[C@](C)(CC(N)=O)Cc1cnc(N)c2c(S)ncnc12	1.5

**C5H7NO2**

isomer	ΔH relative to the lowest isomer listed (kcal/mol)
C=C(O)/C=C\C(N)=O	0.0
C=C(O)/C=C/C(N)=O	1.7